Bond lengths and angles of CC(C)(c1nc2cccnc2s1)C(F)(F)F, calculated (isolated molecules, atoms numbered as in the SMILES, hydrogens last)

| bond | length (Å) |
| --- | --- |
| C1-C2 | 1.527 |
| C2-C3 | 1.532 |
| C2-C4 | 1.515 |
| C4:N5 | 1.296 |
| N5:C6 | 1.380 |
| C6:C7 | 1.393 |
| C7:C8 | 1.384 |
| C8:C9 | 1.401 |
| C9:N10 | 1.333 |
| N10:C11 | 1.329 |
| C11:S12 | 1.734 |
| C2-C13 | 1.528 |
| C13-F14 | 1.335 |
| C13-F15 | 1.340 |
| C13-F16 | 1.338 |
| S12:C4 | 1.752 |
| C11:C6 | 1.404 |
| C1-H17 | 1.086 |
| C1-H18 | 1.086 |
| C1-H19 | 1.088 |
| C3-H20 | 1.088 |
| C3-H21 | 1.088 |
| C3-H22 | 1.088 |
| C7-H23 | 1.080 |
| C8-H24 | 1.080 |
| C9-H25 | 1.082 |

| angle | value (degrees) |
| --- | --- |
| C1-C2-C3 | 110.4 |
| C1-C2-C4 | 109.7 |
| C1-C2-C13 | 108.4 |
| C3-C2-C4 | 110.2 |
| C3-C2-C13 | 108.7 |
| C4-C2-C13 | 109.3 |
| C2-C4-N5 | 122.2 |
| C2-C4-S12 | 121.6 |
| N5-C4-S12 | 116.2 |
| C4-N5-C6 | 110.4 |
| N5-C6-C7 | 126.7 |
| N5-C6-C11 | 115.4 |
| C7-C6-C11 | 117.9 |
| C6-C7-C8 | 117.1 |